**Bond strengths (calculated, isolated molecules, 298.15 K, from a machine-learned potential, ±0.02 eV)**

CC#CC=C(C)S(C)=O

| bond | radicals formed | bond dissociation enthalpy (eV) |
| --- | --- | --- |
| C-C | methyl radical, [CH3] + [C]#CC=C(C)S(C)=O | 5.357 |
| C-C | [C]#CC + [CH]=C(C)S(C)=O | 6.011 |
| C-C | CC#CC=[C]S(C)=O + methyl radical, [CH3] | 4.462 |
| C-S | C[C]=CC#CC + C[S]=O | 2.809 |
| C-S | CC#CC=C(C)[S]=O + methyl radical, [CH3] | 2.176 |
| C-H | [CH2]C#CC=C(C)S(C)=O + hydrogen atom, [H] | 3.794 |
| C-H | CC#C[C]=C(C)S(C)=O + hydrogen atom, [H] | 4.379 |
| C-H | [CH2]C(=CC#CC)S(C)=O + hydrogen atom, [H] | 3.671 |
| C-H | [CH2]S(=O)C(C)=CC#CC + hydrogen atom, [H] | 4.428 |

COP(=O)(CCCl)OC

| bond | radicals formed | bond dissociation enthalpy (eV) |
| --- | --- | --- |
| C-O | methyl radical, [CH3] + COP([O])(=O)CCCl | 3.933 |
| O-P | methoxy radical, C[O] + CO[P](=O)CCCl | 4.763 |
| C-P | CO[P](=O)OC + [CH2]CCl | 3.936 |
| C-C | [CH2]P(=O)(OC)OC + [CH2]Cl | 3.834 |
| C-Cl | [CH2]CP(=O)(OC)OC + chlorine atom, [Cl] | 3.626 |
| C-H | [CH2]OP(=O)(CCCl)OC + hydrogen atom, [H] | 4.289 |
| C-H | COP(=O)([CH]CCl)OC + hydrogen atom, [H] | 4.355 |
| C-H | COP(=O)(C[CH]Cl)OC + hydrogen atom, [H] | 4.247 |

CC(=O)OC(=O)CC(=O)[SiH3]

| bond | radicals formed | bond dissociation enthalpy (eV) |
| --- | --- | --- |
| C-C | methyl radical, [CH3] + O=[C]OC(=O)CC(=O)[SiH3] | 3.983 |
| C-O | acetyl radical, C[C]=O + [O]C(=O)CC(=O)[SiH3] | 3.965 |
| C-O | CC([O])=O + O=[C]CC(=O)[SiH3] | 3.881 |
| C-C | CC(=O)O[C]=O + [CH2]C(=O)[SiH3] | 3.531 |
| C-C | [CH2]C(=O)OC(C)=O + O=[C][SiH3] | 3.009 |
| C-Si | CC(=O)OC(=O)C[C]=O + [SiH3] | 3.089 |
| C-H | [CH2]C(=O)OC(=O)CC(=O)[SiH3] + hydrogen atom, [H] | 4.268 |
| C-H | CC(=O)OC(=O)[CH]C(=O)[SiH3] + hydrogen atom, [H] | 3.935 |
| Si-H | CC(=O)OC(=O)CC(=O)[SiH2] + hydrogen atom, [H] | 3.931 |

CC(=O)Nc1ncccc1C

| bond | radicals formed | bond dissociation enthalpy (eV) |
| --- | --- | --- |
| C-C | methyl radical, [CH3] + Cc1cccnc1N[C]=O | 3.822 |
| C-N | acetyl radical, C[C]=O + Cc1cccnc1[NH] | 3.601 |
| C-N | CC([NH])=O + Cc1[c]nccc1 | 4.665 |
| C-C | CC(=O)Nc1[c]cccn1 + methyl radical, [CH3] | 4.426 |
| C-H | [CH2]C(=O)Nc1ncccc1C + hydrogen atom, [H] | 4.255 |
| N-H | CC(=O)[N]c1ncccc1C + hydrogen atom, [H] | 4.233 |
| C-H | CC(=O)Nc1n[c]ccc1C + hydrogen atom, [H] | 4.694 |
| C-H | CC(=O)Nc1nc[c]cc1C + hydrogen atom, [H] | 4.937 |
| C-H | CC(=O)Nc1ncc[c]c1C + hydrogen atom, [H] | 4.870 |
| C-H | [CH2]c1cccnc1NC(C)=O + hydrogen atom, [H] | 3.931 |

c1cnc2onnc2c1

| bond | radicals formed | bond dissociation enthalpy (eV) |
| --- | --- | --- |
| C-H | [c]1cnc2onnc2c1 + hydrogen atom, [H] | 4.983 |
| C-H | [c]1ccc2nnoc2n1 + hydrogen atom, [H] | 4.724 |
| C-H | [c]1ccnc2onnc12 + hydrogen atom, [H] | 4.972 |

C[Si](C)(C)OC=Cc1ccc(C(F)(F)F)cc1

| bond | radicals formed | bond dissociation enthalpy (eV) |
| --- | --- | --- |
| C-Si | methyl radical, [CH3] + C[Si](C)OC=Cc1ccc(C(F)(F)F)cc1 | 4.150 |
| O-Si | C[Si](C)C + [O]C=Cc1ccc(C(F)(F)F)cc1 | 4.071 |
| C-O | C[Si](C)(C)[O] + [CH]=Cc1ccc(C(F)(F)F)cc1 | 4.848 |
| C-C | [CH]=CO[Si](C)(C)C + FC(F)(F)c1cc[c]cc1 | 5.165 |
| C-C | C[Si](C)(C)OC=Cc1cc[c]cc1 + F[C](F)F | 4.837 |
| C-F | C[Si](C)(C)OC=Cc1ccc([C](F)F)cc1 + fluorine atom, [F] | 5.120 |
| C-H | [CH2][Si](C)(C)OC=Cc1ccc(C(F)(F)F)cc1 + hydrogen atom, [H] | 4.396 |
| C-H | C[Si](C)(C)O[C]=Cc1ccc(C(F)(F)F)cc1 + hydrogen atom, [H] | 4.611 |
| C-H | C[Si](C)(C)OC=[C]c1ccc(C(F)(F)F)cc1 + hydrogen atom, [H] | 4.588 |
| C-H | C[Si](C)(C)OC=Cc1[c]cc(C(F)(F)F)cc1 + hydrogen atom, [H] | 4.897 |
| C-H | C[Si](C)(C)OC=Cc1c[c]c(C(F)(F)F)cc1 + hydrogen atom, [H] | 4.932 |

Cc1ccc(C=CC=O)cc1

| bond | radicals formed | bond dissociation enthalpy (eV) |
| --- | --- | --- |
| C-C | methyl radical, [CH3] + O=CC=Cc1cc[c]cc1 | 4.507 |
| C-C | Cc1cc[c]cc1 + [CH]=CC=O | 5.177 |
| C-C | [CH]=Cc1ccc(C)cc1 + formyl radical, [CH]=O | 4.281 |
| C-H | [CH2]c1ccc(C=CC=O)cc1 + hydrogen atom, [H] | 3.808 |
| C-H | Cc1[c]cc(C=CC=O)cc1 + hydrogen atom, [H] | 4.885 |
| C-H | Cc1c[c]c(C=CC=O)cc1 + hydrogen atom, [H] | 4.875 |
| C-H | Cc1ccc([C]=CC=O)cc1 + hydrogen atom, [H] | 4.545 |
| C-H | Cc1ccc(C=[C]C=O)cc1 + hydrogen atom, [H] | 4.884 |
| C-H | Cc1ccc(C=C[C]=O)cc1 + hydrogen atom, [H] | 3.922 |